Conformers of CO[C@@H]1C[C@@H]2CNCO[C@@]21C(=O)N[C@]12CCC[C@H]1[C@H](NO)CCN2 (calculated, gas phase, atoms numbered as in the SMILES, hydrogens last, ±0.4 kJ/mol)

conformer: shape, energy above the lowest (kJ/mol)
1: C1-O2-C3-C4 31°; O9-C10-C11-O12 167°; C10-C11-N13-C14 177°; C11-N13-C14-C15 77°; C18-C19-N20-O21 160°; C4 on C5 axial; C11 on C10 axial; C3 on C10 axial; N13 on C14 axial; C15 on C14 equatorial; C17 on C18 axial; N20 on C19 axial, 0.00
2: C1-O2-C3-C4 28°; O9-C10-C11-O12 167°; C10-C11-N13-C14 -165°; C11-N13-C14-C15 -73°; C18-C19-N20-O21 179°, 5.55
3: C1-O2-C3-C4 -176°; O9-C10-C11-O12 -176°; C10-C11-N13-C14 -173°; C11-N13-C14-C15 -72°; C18-C19-N20-O21 166°; hydrogen bond N7-H···O2 2.26 Å, 6.22
4: C1-O2-C3-C4 -73°; O9-C10-C11-O12 168°; C10-C11-N13-C14 -164°; C11-N13-C14-C15 -53°; C18-C19-N20-O21 173°; C4 on C5 axial; C11 on C10 axial; C3 on C10 axial; N13 on C14 axial; C15 on C14 equatorial; C17 on C18 axial; N20 on C19 axial, 7.29
5: C1-O2-C3-C4 175°; O9-C10-C11-O12 180°; C10-C11-N13-C14 -169°; C11-N13-C14-C15 -43°; C18-C19-N20-O21 173°; C4 on C5 axial; C11 on C10 axial; C3 on C10 axial; N13 on C14 axial; C15 on C14 equatorial; C17 on C18 axial; N20 on C19 axial, 13.13